Tautomeric equilibria, calculated (isolated molecules, 298.15 K, ±0.02 eV)

{"tautomer_a": "CC(=O)CCC(CC(N)=O)C(C)=O", "tautomer_b": "CC(=O)CCC(C=C(N)O)C(C)=O", "delta_h_a_to_b_ev": 0.905, "delta_g_a_to_b_ev": 0.931, "b_at_equilibrium": "<1"}
{"tautomer_a": "CC(=O)CCC(CC(N)=O)C(C)=O", "tautomer_b": "C=C(O)CCC(C=C(N)O)=C(C)O", "delta_h_a_to_b_ev": 1.807, "delta_g_a_to_b_ev": 1.869, "b_at_equilibrium": "<1"}
{"tautomer_a": "CC(=O)CCC(CC(N)=O)C(C)=O", "tautomer_b": "CC(=O)CCC(CC(N)=O)=C(C)O", "delta_h_a_to_b_ev": 0.307, "delta_g_a_to_b_ev": 0.343, "b_at_equilibrium": "<1"}
{"tautomer_a": "CC(=O)CCC(CC(N)=O)C(C)=O", "tautomer_b": "CC(O)=CCC(CC(=N)O)=C(C)O", "delta_h_a_to_b_ev": 1.389, "delta_g_a_to_b_ev": 1.406, "b_at_equilibrium": "<1"}
{"tautomer_a": "CC(=O)CCC(CC1CC1)C(F)(F)F", "tautomer_b": "C=C(O)CCC(CC1CC1)C(F)(F)F", "delta_h_a_to_b_ev": 0.479, "delta_g_a_to_b_ev": 0.487, "b_at_equilibrium": "<1"}
{"tautomer_a": "CC(=O)CCC(CC1CC1)C(F)(F)F", "tautomer_b": "CC(O)=CCC(CC1CC1)C(F)(F)F", "delta_h_a_to_b_ev": 0.418, "delta_g_a_to_b_ev": 0.410, "b_at_equilibrium": "<1"}
{"tautomer_a": "CC(=O)CCC(Cl)CF", "tautomer_b": "CC(O)=CCC(Cl)CF", "delta_h_a_to_b_ev": 0.397, "delta_g_a_to_b_ev": 0.441, "b_at_equilibrium": "<1"}
{"tautomer_a": "CC(=O)CCC(Cl)CF", "tautomer_b": "C=C(O)CCC(Cl)CF", "delta_h_a_to_b_ev": 0.500, "delta_g_a_to_b_ev": 0.527, "b_at_equilibrium": "<1"}